**Computed electron affinities of radicals (gas phase, 298.15 K, from a machine-learned potential, ±0.5 kcal/mol)**

radical,anion,electron affinity (kcal/mol)
O=C([CH]c1ccccc1)NCF,O=C([CH-]c1ccccc1)NCF,48.6
O=C(Cc1ccccc1)[N]CF,O=C(Cc1ccccc1)[N-]CF,73.8
[CH2]C(=O)N1CCN(F)CC1,[CH2-]C(=O)N1CCN(F)CC1,44.7
[O]Cc1cnnnc1,[O-]Cc1cnnnc1,67.0
[CH2]C(=O)OCC(N)CF,[CH2-]C(=O)OCC(N)CF,49.0
CC(=O)OCC([NH])CF,CC(=O)OCC([NH-])CF,32.8
[CH2]C(=O)C12CNCCC1CSO2,[CH2-]C(=O)C12CNCCC1CSO2,50.9
CC(=O)C12C[N]CCC1CSO2,CC(=O)C12C[N-]CCC1CSO2,31.7
C=C(C)C(C[O])CCC#N,C=C(C)C(C[O-])CCC#N,57.9
C=C(C)C(CO)C[CH]C#N,C=C(C)C(CO)C[CH-]C#N,37.9
[NH]C(C(=O)NCC(=O)O)c1ccccc1,[NH-]C(C(=O)NCC(=O)O)c1ccccc1,50.4
N[C](C(=O)NCC(=O)O)c1ccccc1,N[C-](C(=O)NCC(=O)O)c1ccccc1,47.0
NC(C(=O)[N]CC(=O)O)c1ccccc1,NC(C(=O)[N-]CC(=O)O)c1ccccc1,89.6
NC(C(=O)N[CH]C(=O)O)c1ccccc1,NC(C(=O)N[CH-]C(=O)O)c1ccccc1,41.8
NC(C(=O)NCC([O])=O)c1ccccc1,NC(C(=O)NCC(=O)[O-])c1ccccc1,93.5